Bond strengths of C#CCC(O)CC(=O)CCC(C)=O (computed, isolated molecules, 298.15 K, ±2 kJ/mol)

bond: radicals formed, bond dissociation enthalpy (kJ/mol)
C-H: [C]#CCC(O)CC(=O)CCC(C)=O + hydrogen atom ([H]), 557.1
C-C: [C]#C + [CH2]C(O)CC(=O)CCC(C)=O, 525.9
O-H: C#CCC([O])CC(=O)CCC(C)=O + hydrogen atom ([H]), 458.5
C-H: C#CCC(O)CC(=O)CCC([CH2])=O + hydrogen atom ([H]), 416.6
C-O: C#CC[CH]CC(=O)CCC(C)=O + hydroxyl radical ([OH]), 415.1
C-H: C#CCC(O)[CH]C(=O)CCC(C)=O + hydrogen atom ([H]), 400.7
C-H: C#CCC(O)CC(=O)C[CH]C(C)=O + hydrogen atom ([H]), 399.7
C-H: C#CCC(O)CC(=O)[CH]CC(C)=O + hydrogen atom ([H]), 394.8
C-H: C#CC[C](O)CC(=O)CCC(C)=O + hydrogen atom ([H]), 394.7
C-H: C#C[CH]C(O)CC(=O)CCC(C)=O + hydrogen atom ([H]), 379.2
C-C: C#CCC([CH2])O + CC(=O)CC[C]=O, 369.8
C-C: C#CCC(O)C[C]=O + [CH2]CC(C)=O, 366.4
C-C: C#CCC(O)CC(=O)CC[C]=O + methyl radical ([CH3]), 360.8
C-C: C#CCC(O)CC(=O)C[CH2] + acetyl radical (C[C]=O), 358.5
C-C: C#CC[CH]O + [CH2]C(=O)CCC(C)=O, 353.0
C-C: C#CCC(O)CC([CH2])=O + [CH2]C(C)=O, 341.1
C-C: C#C[CH2] + CC(=O)CCC(=O)C[CH]O, 322.4